## Calculated bond dissociation enthalpies (gas phase, 298.15 K, ±0.5 kcal/mol)

### CC(C)c1csc(O)n1

bond: radicals formed | bond dissociation enthalpy (kcal/mol)
C-C: methyl radical, [CH3] + C[CH]c1csc(O)n1 | 76.4
O-H: CC(C)c1csc([O])n1 + hydrogen atom, [H] | 78.6
C-H: C[C](C)c1csc(O)n1 + hydrogen atom, [H] | 85.3
C-H: [CH2]C(C)c1csc(O)n1 + hydrogen atom, [H] | 102.1
C-C: isopropyl radical, C[CH]C + Oc1n[c]cs1 | 105.4
C-O: CC(C)c1cs[c]n1 + hydroxyl radical, [OH] | 112.8
C-H: CC(C)c1[c]sc(O)n1 + hydrogen atom, [H] | 118.7

### CC(C)c1nccs1

C-C: methyl radical, [CH3] + C[CH]c1nccs1 | 75.3
C-H: C[C](C)c1nccs1 + hydrogen atom, [H] | 83.1
C-H: [CH2]C(C)c1nccs1 + hydrogen atom, [H] | 101.8
C-C: isopropyl radical, C[CH]C + [c]1nccs1 | 102.6
C-H: CC(C)c1n[c]cs1 + hydrogen atom, [H] | 114.1
C-H: CC(C)c1nc[c]s1 + hydrogen atom, [H] | 118.5

### CCc1csc(Br)n1

C-Br: CCc1cs[c]n1 + bromine atom, [Br] | 78.3
C-C: methyl radical, [CH3] + [CH2]c1csc(Br)n1 | 78.6
C-H: C[CH]c1csc(Br)n1 + hydrogen atom, [H] | 87.7
C-H: [CH2]Cc1csc(Br)n1 + hydrogen atom, [H] | 102.1
C-C: ethyl radical, [CH2]C + Brc1n[c]cs1 | 106.6
C-H: CCc1[c]sc(Br)n1 + hydrogen atom, [H] | 118.2